Calculated tautomers (gas phase, 298.15 K, ±1.2 to 3 kJ/mol)

tautomer A: tautomer B | ΔH (A to B) (kJ/mol) | ΔG (A to B) (kJ/mol)
C=C(O)C1C=CCC1Cl: CC(=O)C1=CCCC1Cl | -63.2 | -66.2
CC(=O)C1C=CCC1Cl: CC(=O)C1=CCCC1Cl | -14.2 | -14.1
C=C(O)C1=CCCC1Cl: CC(=O)C1=CCCC1Cl | -43.0 | -46.1
CC(O)=C1C=CCC1Cl: CC(=O)C1=CCCC1Cl | -31.7 | -33.1
NC(=S)N=CO: NC(=S)NC=O | -38.7 | -38.7
N=C(S)N=CO: NC(=S)NC=O | -78.8 | -78.7
NC(S)=NC=O: NC(=S)NC=O | -53.5 | -51.5
N=C(S)NC=O: NC(=S)NC=O | -57.7 | -55.9
COC1CCC(=CO)CC1C(C)(C)C: COC1CCC(C=O)CC1C(C)(C)C | -32.9 | -32.9
CSC1CC(S(C)(=O)=O)CC=C1O: CSC1CC(S(C)(=O)=O)CCC1=O | -32.7 | -34.6
CSC1=C(O)CCC(S(C)(=O)=O)C1: CSC1CC(S(C)(=O)=O)CCC1=O | -17.3 | -17.8
OC=CC(O)=NCS: O=CCC(=O)NCS | -45.8 | -51.1
O=CCC(O)=NCS: O=CCC(=O)NCS | -60.3 | -61.5
O=C(C=CO)NCS: O=CCC(=O)NCS | 2.7 | 0.5
O=CC=C(O)NCS: O=CCC(=O)NCS | -15.4 | -19.2
NC1C=C(O)N(c2ccccc2)CC1: NC1CCN(c2ccccc2)C(=O)C1 | -82.8 | -83.0